Acidities (calculated, isolated molecules, 298.15 K, ±0.02 eV):

C#Cc1cnc(Br)nc1:

| ion formed | atom | deprotonation enthalpy (eV) |
| --- | --- | --- |
| [C-]#Cc1cnc(Br)nc1 | C | 15.492 |

C#Cc1cnc(C#N)nc1:

| ion formed | atom | deprotonation enthalpy (eV) |
| --- | --- | --- |
| [C-]#Cc1cnc(C#N)nc1 | C | 15.232 |

C#Cc1cnc(C(=O)O)nc1:

| ion formed | atom | deprotonation enthalpy (eV) |
| --- | --- | --- |
| C#Cc1cnc(C(=O)[O-])nc1 | O | 14.599 |
| [C-]#Cc1cnc(C(=O)O)nc1 | C | 15.231 |